Effects of one substituent, calculated (gas phase, 298.15 K, ±2 kJ/mol)

Bond dissociation enthalpy

substituent: molecule; product; bond dissociation enthalpy (kJ/mol)
- H: 3-ethynylpyridine, C#Cc1cccnc1; C#Cc1c[c]cnc1 + [H]; 474.0
- methoxycarbonyl: C#Cc1cccnc1C(=O)OC; C#Cc1c[c]cnc1C(=O)OC + [H]; 474.9
- tert-butyl: C#Cc1cccnc1C(C)(C)C; C#Cc1c[c]cnc1C(C)(C)C + [H]; 475.0
- acetyl: C#Cc1cccnc1C(C)=O; C#Cc1c[c]cnc1C(C)=O + [H]; 475.1
- methyl: C#Cc1cccnc1C; C#Cc1c[c]cnc1C + [H]; 475.3
- formyl: C#Cc1cccnc1C=O; C#Cc1c[c]cnc1C=O + [H]; 475.5
- ethynyl: C#Cc1cccnc1C#C; C#Cc1c[c]cnc1C#C + [H]; 475.7
- aminomethyl: C#Cc1cccnc1CN; C#Cc1c[c]cnc1CN + [H]; 475.8
- vinyl: C#Cc1cccnc1C=C; C#Cc1c[c]cnc1C=C + [H]; 475.9
- carbamoyl: C#Cc1cccnc1C(N)=O; C#Cc1c[c]cnc1C(N)=O + [H]; 476.2
- cyclopropyl: C#Cc1cccnc1C1CC1; C#Cc1c[c]cnc1C1CC1 + [H]; 476.3
- trifluoromethyl: C#Cc1cccnc1C(F)(F)F; C#Cc1c[c]cnc1C(F)(F)F + [H]; 476.4
- hydroxymethyl: C#Cc1cccnc1CO; C#Cc1c[c]cnc1CO + [H]; 477.7
- methylthio: C#Cc1cccnc1SC; C#Cc1c[c]cnc1SC + [H]; 477.8
- carboxy: C#Cc1cccnc1C(=O)O; C#Cc1c[c]cnc1C(=O)O + [H]; 477.8
- acetoxy: C#Cc1cccnc1OC(C)=O; C#Cc1c[c]cnc1OC(C)=O + [H]; 478.5
- methoxy: C#Cc1cccnc1OC; C#Cc1c[c]cnc1OC + [H]; 479.9
- amino: C#Cc1cccnc1N; C#Cc1c[c]cnc1N + [H]; 479.9
- acetamido: C#Cc1cccnc1NC(C)=O; C#Cc1c[c]cnc1NC(C)=O + [H]; 480.1
- hydroxy: C#Cc1cccnc1O; C#Cc1c[c]cnc1O + [H]; 480.4

Hydrolysis of the C(=O)-N bond with O

substituent: molecule; product; reaction enthalpy (kJ/mol)
- fluoro: O=C(NC[N+](=O)[O-])c1cccc(F)c1; NC[N+](=O)[O-] + O=C(O)c1cccc(F)c1; 12.5
- bromo: O=C(NC[N+](=O)[O-])c1cccc(Br)c1; NC[N+](=O)[O-] + O=C(O)c1cccc(Br)c1; 12.8
- H: O=C(NC[N+](=O)[O-])c1ccccc1; NC[N+](=O)[O-] + O=C(O)c1ccccc1; 13.0
- nitro: O=C(NC[N+](=O)[O-])c1cccc([N+](=O)[O-])c1; NC[N+](=O)[O-] + O=C(O)c1cccc([N+](=O)[O-])c1; 13.1
- ethynyl: C#Cc1cccc(C(=O)NC[N+](=O)[O-])c1; C#Cc1cccc(C(=O)O)c1 + NC[N+](=O)[O-]; 13.3
- vinyl: C=Cc1cccc(C(=O)NC[N+](=O)[O-])c1; C=Cc1cccc(C(=O)O)c1 + NC[N+](=O)[O-]; 13.4
- hydroxymethyl: O=C(NC[N+](=O)[O-])c1cccc(CO)c1; NC[N+](=O)[O-] + O=C(O)c1cccc(CO)c1; 13.6
- ethyl: CCc1cccc(C(=O)NC[N+](=O)[O-])c1; CCc1cccc(C(=O)O)c1 + NC[N+](=O)[O-]; 13.8
- acetyl: CC(=O)c1cccc(C(=O)NC[N+](=O)[O-])c1; CC(=O)c1cccc(C(=O)O)c1 + NC[N+](=O)[O-]; 13.9
- tert-butyl: CC(C)(C)c1cccc(C(=O)NC[N+](=O)[O-])c1; CC(C)(C)c1cccc(C(=O)O)c1 + NC[N+](=O)[O-]; 14.0
- cyclopropyl: O=C(NC[N+](=O)[O-])c1cccc(C2CC2)c1; NC[N+](=O)[O-] + O=C(O)c1cccc(C2CC2)c1; 14.1
- methylthio: CSc1cccc(C(=O)NC[N+](=O)[O-])c1; CSc1cccc(C(=O)O)c1 + NC[N+](=O)[O-]; 14.2
- hydroxy: O=C(NC[N+](=O)[O-])c1cccc(O)c1; NC[N+](=O)[O-] + O=C(O)c1cccc(O)c1; 14.3
- carboxy: O=C(O)c1cccc(C(=O)NC[N+](=O)[O-])c1; NC[N+](=O)[O-] + O=C(O)c1cccc(C(=O)O)c1; 14.6
- methylsulfonyl: CS(=O)(=O)c1cccc(C(=O)NC[N+](=O)[O-])c1; CS(=O)(=O)c1cccc(C(=O)O)c1 + NC[N+](=O)[O-]; 14.6
- methoxy: COc1cccc(C(=O)NC[N+](=O)[O-])c1; COc1cccc(C(=O)O)c1 + NC[N+](=O)[O-]; 14.7
- amino: Nc1cccc(C(=O)NC[N+](=O)[O-])c1; NC[N+](=O)[O-] + Nc1cccc(C(=O)O)c1; 15.1
- aminomethyl: NCc1cccc(C(=O)NC[N+](=O)[O-])c1; NC[N+](=O)[O-] + NCc1cccc(C(=O)O)c1; 15.4
- acetoxy: CC(=O)Oc1cccc(C(=O)NC[N+](=O)[O-])c1; CC(=O)Oc1cccc(C(=O)O)c1 + NC[N+](=O)[O-]; 15.6
- dimethylamino: CN(C)c1cccc(C(=O)NC[N+](=O)[O-])c1; CN(C)c1cccc(C(=O)O)c1 + NC[N+](=O)[O-]; 15.8

Proton affinity

substituent: molecule; product; proton affinity (kJ/mol)
- nitro: O=[N+]([O-])C(O)S; O=[N+]([O-])C(O)[SH2+]; 708.4
- cyano: N#CC(O)S; N#CC(O)[SH2+]; 712.4
- trifluoromethyl: OC(S)C(F)(F)F; OC([SH2+])C(F)(F)F; 731.4
- fluoro: OC(F)S; OC(F)[SH2+]; 737.9
- trifluoromethoxy: OC(S)OC(F)(F)F; OC([SH2+])OC(F)(F)F; 744.4
- difluoromethyl: OC(S)C(F)F; OC([SH2+])C(F)F; 755.4
- H: OCS; OC[SH2+]; 766.9
- 4-pyridyl: OC(S)c1ccncc1; OC([SH2+])c1ccncc1; 777.8
- acetoxy: CC(=O)OC(O)S; CC(=O)OC(O)[SH2+]; 783.1
- methyl: CC(O)S; CC(O)[SH2+]; 786.3
- vinyl: C=CC(O)S; C=CC(O)[SH2+]; 788.5
- ethyl: CCC(O)S; CCC(O)[SH2+]; 793.1
- dimethylphosphino: CP(C)C(O)S; CP(C)C(O)[SH2+]; 796.8
- hydroxymethyl: OCC(O)S; OCC(O)[SH2+]; 798.9
- allyl: C=CCC(O)S; C=CCC(O)[SH2+]; 800.2
- tert-butyl: CC(C)(C)C(O)S; CC(C)(C)C(O)[SH2+]; 805.3
- aminomethyl: NCC(O)S; NCC(O)[SH2+]; 809.2
- trimethylsilyl: C[Si](C)(C)C(O)S; C[Si](C)(C)C(O)[SH2+]; 809.9
- 2-oxopropyl: CC(=O)CC(O)S; CC(=O)CC(O)[SH2+]; 812.4
- methoxymethyl: COCC(O)S; COCC(O)[SH2+]; 812.8